# Proton affinities, calculated (isolated molecules, 298.15 K, ±2 kJ/mol)

## O=Cc1cccc(OCCc2ccccc2)c1

| ion formed | atom | proton affinity (kJ/mol) |
| --- | --- | --- |
| [OH+]=Cc1cccc(OCCc2ccccc2)c1 | O | 874.8 |
| O=Cc1cccc([OH+]CCc2ccccc2)c1 | O | 821.9 |

## O=Cc1cccc(OCCl)c1

| ion formed | atom | proton affinity (kJ/mol) |
| --- | --- | --- |
| [OH+]=Cc1cccc(OCCl)c1 | O | 835.7 |
| O=Cc1cccc([OH+]CCl)c1 | O | 735.4 |

## O=Cc1cccc(OCF)c1

| ion formed | atom | proton affinity (kJ/mol) |
| --- | --- | --- |
| [OH+]=Cc1cccc(OCF)c1 | O | 833.5 |
| O=Cc1cccc([OH+]CF)c1 | O | 733.0 |

## O=[N+]([O-])COc1cccc(-c2ccccc2)c1

| ion formed | atom | proton affinity (kJ/mol) |
| --- | --- | --- |
| O=[N+]([O-])C[OH+]c1cccc(-c2ccccc2)c1 | O | 754.1 |